## Isomers (computed, gas phase, 298.15 K, machine-learned potential, ±0.2 kcal/mol)

### C10H16

isomer	relative enthalpy (kcal/mol)
CC(C)[C@H]1C=C[C@@H](C)C=C1	0.0
CC(C)[C@H]1C=C[C@H](C)C=C1	0.1

### C3H4ClF

isomer	relative enthalpy (kcal/mol)
FC/C=C/Cl	0.0
FC/C=C\Cl	0.0

### C7H10O3

isomer	relative enthalpy (kcal/mol)
COC(=O)[C@@H]1C[C@H]1C(C)=O	0.0
COC(=O)[C@@H]1C[C@@H]1C(C)=O	4.6

### C10H15NO3

isomer	relative enthalpy (kcal/mol)
CC(=O)[C@@H]1C(=O)NC(=O)[C@H]1C(C)(C)C	0.0
CC(=O)[C@@H]1C(=O)NC(=O)[C@@H]1C(C)(C)C	6.6